**Bonds broken and formed (computed, isolated molecules, 298.15 K, bond dissociation enthalpies in kJ/mol, ±2 kJ/mol)**

CCCCCCCCC + Cl (hydrogen chloride) → CCl (chloromethane) + CCCCCCCC: ΔH 31.2 kJ/mol
  broken: C-C in CCCCCCCCC 371.4, Cl-H in Cl (hydrogen chloride) 431.1
  formed: C-Cl in CCl (chloromethane) 349.7, C-H in CCCCCCCC 421.6